Electron affinities of radicals, calculated (gas phase, 298.15 K, from a machine-learned potential, ±1.8 kJ/mol)

| radical | anion | electron affinity (kJ/mol) |
| --- | --- | --- |
| CCN(C)C(=O)[CH]Cl | CCN(C)C(=O)[CH-]Cl | 171.0 |
| NCC(O)CC[O] | NCC(O)CC[O-] | 258.6 |
| NCC([O])CCO | NCC([O-])CCO | 263.6 |